Geometry (calculated, isolated molecules, Å, at the energy minimum)

19
C5H8BrF3OS
H 1.504 -1.313 -0.383
S -0.316 -0.517 -1.680
H -0.337 -1.968 -3.530
F -1.678 2.719 2.304
H -0.066 -1.737 0.352
Br -1.779 -0.347 2.177
C 0.629 0.291 0.751
F 0.187 1.960 3.071
H 1.191 0.039 1.649
O 0.505 0.553 -2.297
C -0.517 2.169 1.958
H -0.385 -2.882 -2.000
F 0.149 3.067 1.223
H -1.307 1.162 0.281
H 1.187 1.051 0.201
C -0.705 0.899 1.148
C 0.074 -2.048 -2.528
C 0.510 -0.944 -0.127
H 1.156 -2.154 -2.572

Structure: C[S@](=O)CC[C@@H](Br)C(F)(F)F

23
C5H12N4O2
C 1.241 -1.459 0.190
O 0.072 1.398 0.780
C -0.093 -0.961 0.772
N -0.997 1.898 -1.255
N 1.742 -0.768 -0.855
H 0.954 2.324 -1.556
H 2.650 -1.039 -1.188
C 0.207 0.283 1.640
H -1.968 1.451 0.472
H -2.061 -0.788 -0.096
H 1.210 0.295 2.061
H -0.533 0.311 2.445
N -0.726 -1.991 1.580
H -1.132 -2.686 0.965
H -0.773 -0.617 -1.290
H 1.263 0.021 -1.271
C -1.065 -0.387 -0.269
H 0.010 -2.488 2.074
O 1.826 -2.400 0.704
H -1.123 2.877 -1.030
C -1.061 1.131 -0.048
N 0.250 1.693 -1.923
H 0.108 1.902 -2.900

Structure: NN[C@H]1C[C@@](N)(C(N)=O)CO1

40
C16H19N3OS
H 0.341 -3.357 3.816
C -3.605 -4.013 4.747
H 1.554 2.369 0.780
H -4.851 -1.962 2.533
C 0.218 1.369 -1.436
H 3.565 2.108 -1.507
C -2.254 -3.901 4.553
H -1.559 -4.472 5.154
H 1.972 0.132 -1.233
H 2.266 3.201 -4.663
H 3.495 3.426 -0.345
C 0.752 2.263 -2.553
H -2.940 -0.842 1.196
H 2.927 1.263 0.738
N 0.013 -1.995 2.327
C 1.491 1.483 -3.641
C -0.906 -1.299 1.604
H 1.501 -0.738 1.061
C -4.101 -2.505 3.098
N -0.482 -0.403 0.598
H 0.553 3.214 -6.168
C -2.260 -1.422 1.803
C 2.893 2.684 -0.868
C 0.770 -0.220 0.437
H 2.298 1.702 -5.615
H -0.431 1.954 -0.783
C -0.413 -2.814 3.255
O 0.435 2.600 -5.443
H 0.899 0.600 -3.897
H -0.094 2.765 -3.024
S 1.741 3.635 -1.884
H -4.004 -4.675 5.503
C 1.714 2.288 -4.901
C 1.309 0.726 -0.590
H -0.403 0.587 -1.876
C -1.784 -3.022 3.554
N -4.533 -3.323 4.028
H 2.458 1.128 -3.278
C -2.728 -2.301 2.801
C 2.183 1.770 0.118

Structure: OCC[C@H]1C[C@H](/C=N/c2cc3cnccc3cn2)CCS1